**Bond strengths, calculated (isolated molecules, 298.15 K, machine-learned potential, ±0.5 kcal/mol)**

CC(=O)C(O)CC=O:

bond: radicals formed | bond dissociation enthalpy (kcal/mol)
C-C: CC(=O)[CH]O + [CH2]C=O | 64.8
C-C: acetyl radical, C[C]=O + O=CC[CH]O | 79.6
C-H: CC(=O)[C](O)CC=O + hydrogen atom, [H] | 80.1
C-C: [CH2]C(O)C(C)=O + formyl radical, [CH]=O | 83.8
C-C: methyl radical, [CH3] + O=[C]C(O)CC=O | 86.6
C-O: CC(=O)[CH]CC=O + hydroxyl radical, [OH] | 88.9
C-H: CC(=O)C(O)C[C]=O + hydrogen atom, [H] | 90.2
C-H: CC(=O)C(O)[CH]C=O + hydrogen atom, [H] | 91.1
C-H: [CH2]C(=O)C(O)CC=O + hydrogen atom, [H] | 96.1
O-H: CC(=O)C([O])CC=O + hydrogen atom, [H] | 106.4

CC(=O)C(O)CCCl:

C-C: CC(=O)[CH]O + [CH2]CCl | 72.2
C-H: CC(=O)[C](O)CCCl + hydrogen atom, [H] | 79.6
C-C: acetyl radical, C[C]=O + O[CH]CCCl | 81.7
C-Cl: [CH2]CC(O)C(C)=O + chlorine atom, [Cl] | 85.0
C-C: methyl radical, [CH3] + O=[C]C(O)CCCl | 87.4
C-C: [CH2]C(O)C(C)=O + [CH2]Cl | 89.7
C-O: CC(=O)[CH]CCCl + hydroxyl radical, [OH] | 89.8
C-H: [CH2]C(=O)C(O)CCCl + hydrogen atom, [H] | 96.3
C-H: CC(=O)C(O)C[CH]Cl + hydrogen atom, [H] | 98.2
C-H: CC(=O)C(O)[CH]CCl + hydrogen atom, [H] | 98.4
O-H: CC(=O)C([O])CCCl + hydrogen atom, [H] | 107.7

CC(=O)C(O)CO:

C-C: CC(=O)[CH]O + [CH2]O | 71.1
C-C: acetyl radical, C[C]=O + O[CH]CO | 82.0
C-H: CC(=O)[C](O)CO + hydrogen atom, [H] | 83.0
C-C: methyl radical, [CH3] + O=[C]C(O)CO | 88.6
C-O: CC(=O)[CH]CO + hydroxyl radical, [OH] | 91.2
C-H: CC(=O)C(O)[CH]O + hydrogen atom, [H] | 95.4
C-O: [CH2]C(O)C(C)=O + hydroxyl radical, [OH] | 96.9
C-H: [CH2]C(=O)C(O)CO + hydrogen atom, [H] | 97.0
O-H: CC(=O)C(O)C[O] + hydrogen atom, [H] | 107.7
O-H: CC(=O)C([O])CO + hydrogen atom, [H] | 108.3

CC(=O)C(O)Cc1ccccc1:

C-C: CC(=O)[CH]O + benzyl radical, [CH2]c1ccccc1 | 60.0
C-H: CC(=O)[C](O)Cc1ccccc1 + hydrogen atom, [H] | 79.4
C-C: acetyl radical, C[C]=O + O[CH]Cc1ccccc1 | 81.2
C-C: methyl radical, [CH3] + O=[C]C(O)Cc1ccccc1 | 87.1
C-H: CC(=O)C(O)[CH]c1ccccc1 + hydrogen atom, [H] | 88.9
C-O: CC(=O)[CH]Cc1ccccc1 + hydroxyl radical, [OH] | 89.0
C-H: [CH2]C(=O)C(O)Cc1ccccc1 + hydrogen atom, [H] | 95.9
C-C: [CH2]C(O)C(C)=O + phenyl radical, [c]1ccccc1 | 103.4
O-H: CC(=O)C([O])Cc1ccccc1 + hydrogen atom, [H] | 106.4
C-H: CC(=O)C(O)Cc1[c]cccc1 + hydrogen atom, [H] | 111.7
C-H: CC(=O)C(O)Cc1c[c]ccc1 + hydrogen atom, [H] | 112.6
C-H: CC(=O)C(O)Cc1cc[c]cc1 + hydrogen atom, [H] | 112.9

CC(=O)CC(C)O:

C-C: [CH2]C(C)=O + C[CH]O | 83.4
C-C: methyl radical, [CH3] + CC(O)C[C]=O | 85.7
C-C: acetyl radical, C[C]=O + [CH2]C(C)O | 86.7
C-C: CC(=O)C[CH]O + methyl radical, [CH3] | 86.9
C-H: C[C](O)CC(C)=O + hydrogen atom, [H] | 93.5
C-H: CC(=O)[CH]C(C)O + hydrogen atom, [H] | 94.3
C-H: [CH2]C(=O)CC(C)O + hydrogen atom, [H] | 96.4
C-O: C[CH]CC(C)=O + hydroxyl radical, [OH] | 98.0
C-H: [CH2]C(O)CC(C)=O + hydrogen atom, [H] | 102.8
O-H: CC(=O)CC(C)[O] + hydrogen atom, [H] | 109.0

CC(=O)CC(O)B(O)O:

C-C: [CH2]C(C)=O + O[CH]B(O)O | 74.5
C-H: CC(=O)C[C](O)B(O)O + hydrogen atom, [H] | 84.7
C-C: methyl radical, [CH3] + O=[C]CC(O)B(O)O | 85.8
C-C: acetyl radical, C[C]=O + [CH2]C(O)B(O)O | 85.9
C-O: CC(=O)C[CH]B(O)O + hydroxyl radical, [OH] | 90.6
C-H: CC(=O)[CH]C(O)B(O)O + hydrogen atom, [H] | 92.0
C-H: [CH2]C(=O)CC(O)B(O)O + hydrogen atom, [H] | 96.4
C-B: CC(=O)C[CH]O + O[B]O | 99.3
O-H: CC(=O)CC([O])B(O)O + hydrogen atom, [H] | 105.6
O-H: CC(=O)CC(O)B([O])O + hydrogen atom, [H] | 116.0
B-O: CC(=O)CC(O)[B]O + hydroxyl radical, [OH] | 151.3